Computed molecules in contact (isolated molecules, best geometry found, against the relaxed molecules far apart, from a machine-learned potential, ±0.1 kcal/mol)

pair	binding energy (kcal/mol)
CC(=O)C1C=C1 with C1CCOC1	6.2